## Geometry, calculated (gas phase, Å, at the energy minimum)

28
C12H14N2
H 1.796 3.517 -2.776
C 0.218 0.241 0.146
C -2.519 -0.898 2.007
C 1.982 0.315 -3.215
C -1.067 -0.570 -0.086
H 0.689 2.808 -0.679
N -2.366 1.673 2.487
H 0.317 -2.154 2.502
H -1.913 0.069 -0.341
H -1.464 -2.418 0.981
H -2.594 -1.431 2.955
C 1.047 -0.708 1.016
H 1.899 -0.216 1.484
C 1.374 -0.180 -2.070
H -0.033 1.118 0.748
C -1.291 -1.369 1.219
H 1.429 -1.529 0.404
C 1.046 2.066 -1.381
N 2.137 1.617 -3.476
C 1.668 2.465 -2.559
H -0.112 -0.476 2.809
C -2.457 0.537 2.291
C 0.021 -1.222 2.022
C 0.887 0.710 -1.113
H 2.365 -0.367 -3.964
H -0.914 -1.255 -0.921
H -3.433 -1.092 1.446
H 1.287 -1.250 -1.935

Structure: N#CC[C@@H]1CC[C@@H](c2ccncc2)C1

29
C13H13NO2
H -2.284 0.871 1.963
H -2.365 3.342 2.020
H 0.019 -3.344 0.989
C 0.743 -2.704 0.481
H -0.134 -3.403 -1.397
H 2.919 -2.830 -2.713
C 0.207 1.535 -0.229
C 0.168 2.919 -0.201
H -1.425 -1.101 1.159
H 0.850 3.500 -0.805
C -0.761 3.573 0.613
C -1.596 1.444 1.357
H -1.768 -1.736 -1.026
C -1.646 2.832 1.395
H -0.578 -0.608 -1.657
N -0.843 6.163 0.665
C 1.466 -2.092 -1.803
H 1.717 -3.186 0.543
C 0.704 -1.299 1.070
C 0.272 -2.487 -0.975
C -0.806 5.006 0.642
C -0.674 0.778 0.551
H 0.922 1.032 -0.868
O 2.152 -3.169 -2.235
H 1.542 -0.712 0.692
C -0.615 -0.724 0.530
C -0.761 -1.350 -0.883
H 0.746 -1.285 2.158
O 1.826 -0.965 -2.037

Structure: N#Cc1ccc([C@@H]2CC[C@H](C(=O)O)C2)cc1

29
C13H13F2N
H 1.974 -1.040 -1.012
C -0.574 -2.786 0.085
C 1.446 -2.854 1.579
H -0.766 1.203 -2.669
F 2.779 -2.599 1.673
H -2.166 -1.315 -0.278
H -0.816 -3.260 -0.866
C -0.778 5.112 -0.271
C 0.953 -2.582 0.182
H 1.565 -0.543 0.616
C -0.147 -0.572 -0.712
C -0.124 1.564 0.631
C -0.629 1.688 -1.712
H -1.167 -0.998 1.143
C -0.790 3.064 -1.615
C -1.154 -1.375 0.119
C 1.213 -1.119 -0.239
H -0.963 -3.426 0.877
C -0.278 2.936 0.744
H -1.050 3.652 -2.483
C -0.296 0.919 -0.598
H -0.144 3.429 1.696
N -0.911 6.259 -0.180
H 1.276 -3.877 1.910
F 0.829 -2.028 2.476
C -0.614 3.692 -0.383
H 1.482 -3.283 -0.463
H -0.286 -0.848 -1.761
H 0.134 0.989 1.510

Structure: N#Cc1ccc([C@@H]2CC[C@H](C(F)F)C2)cc1

30
C13H14N2O
H -1.623 -1.893 0.620
H 4.026 -1.931 0.879
H -0.179 -0.095 1.481
C -2.100 2.264 1.531
C 3.215 -1.679 0.211
H -2.532 4.131 2.221
C -2.663 0.037 0.478
H -2.851 3.914 0.533
H -2.898 -0.080 1.534
H -1.599 -1.167 -0.985
C 1.138 -1.035 -1.520
H -2.601 1.985 -0.536
H 2.406 -1.788 -3.082
C 3.345 -1.923 -1.156
O -1.724 1.811 2.597
C -2.070 1.451 0.253
C -0.270 -0.180 0.396
H -0.514 1.202 -1.242
C -1.557 -0.947 0.085
C 2.300 -1.597 -2.024
H 1.944 -0.928 1.760
C -0.596 1.213 -0.154
H 0.336 -0.790 -2.203
C 4.548 -2.507 -1.672
N -2.531 3.546 1.406
H 0.077 1.982 0.224
C 0.990 -0.787 -0.152
H -3.577 -0.114 -0.093
C 2.044 -1.116 0.700
N 5.519 -2.979 -2.092

Structure: N#Cc1ccc([C@@H]2CC[C@@H](C(N)=O)C2)cc1

30
C13H14N2O
H -0.133 -4.588 -1.809
H 2.548 -0.377 -0.289
C -0.902 0.320 1.385
H -1.178 -0.243 -1.301
H -2.212 0.129 3.073
C -0.035 1.156 0.672
C -1.987 2.556 4.152
C -1.325 2.082 2.971
N -2.522 2.940 5.106
H 1.239 -0.046 -3.153
H 1.201 -3.886 -2.660
C 0.646 0.659 -0.574
H 1.305 1.452 -0.936
H 1.201 -1.135 0.548
C 0.316 -2.689 -1.223
H -0.098 -1.185 -3.315
H 0.843 3.110 0.588
H -1.065 -0.694 1.043
C 0.498 -0.623 -2.596
H 2.153 -1.927 -2.008
C 1.492 -0.625 -0.367
C -0.463 2.924 2.271
H -0.297 3.933 2.621
C -1.543 0.776 2.524
H -0.697 1.181 -2.228
C -0.325 0.300 -1.708
C 1.229 -1.533 -1.584
N 0.480 -3.810 -1.971
C 0.173 2.455 1.129
O -0.542 -2.611 -0.360

Structure: N#Cc1ccc([C@@H]2CC[C@H](C(N)=O)C2)cc1